## Conformers, calculated (isolated molecules, atoms numbered as in the SMILES, hydrogens last, from a machine-learned potential, ±0.4 kJ/mol)

### C[S@](=O)C[C@@H](O)S

conformer	shape	ΔE (kJ/mol)
1	C1-S2-C4-C5 165°; S2-C4-C5-O6 -67°; C4-C5-O6-H14 48°; C4-C5-S7-H15 180°; hydrogen bond O6-H···O3 1.92 Å	0.00
2	C1-S2-C4-C5 155°; S2-C4-C5-O6 -72°; C4-C5-O6-H14 52°; C4-C5-S7-H15 -72°; hydrogen bond O6-H···O3 1.91 Å	0.49
3	C1-S2-C4-C5 74°; S2-C4-C5-O6 65°; C4-C5-O6-H14 -52°; C4-C5-S7-H15 -62°; hydrogen bond O6-H···O3 1.85 Å	3.03
4	C1-S2-C4-C5 97°; S2-C4-C5-O6 -51°; C4-C5-O6-H14 70°; C4-C5-S7-H15 -60°; hydrogen bond O6-H···O3 1.98 Å	4.94
5	C1-S2-C4-C5 161°; S2-C4-C5-O6 -67°; C4-C5-O6-H14 46°; C4-C5-S7-H15 56°; hydrogen bond O6-H···O3 1.87 Å	5.57

### C[S@](=O)C[C@H](O)[Si](C)(C)C

conformer	shape	ΔE (kJ/mol)
1	C1-S2-C4-C5 162°; S2-C4-C5-O6 -73°; C4-C5-O6-H17 52°; C4-C5-Si7-C8 -62°; hydrogen bond O6-H···O3 1.94 Å	0.00
2	C1-S2-C4-C5 97°; S2-C4-C5-O6 -55°; C4-C5-O6-H17 74°; C4-C5-Si7-C8 -177°; hydrogen bond O6-H···O3 2.02 Å	2.03
3	C1-S2-C4-C5 -172°; S2-C4-C5-O6 69°; C4-C5-O6-H17 -82°; C4-C5-Si7-C8 85°	13.95
4	C1-S2-C4-C5 68°; S2-C4-C5-O6 -86°; C4-C5-O6-H17 176°; C4-C5-Si7-C8 171°	15.79

### C[S@](=O)C[C@@H](O)[Si](C)(C)C

conformer	shape	ΔE (kJ/mol)
1	C1-S2-C4-C5 78°; S2-C4-C5-O6 70°; C4-C5-O6-H17 -59°; C4-C5-Si7-C8 -57°; hydrogen bond O6-H···O3 1.94 Å	0.00
2	C1-S2-C4-C5 164°; S2-C4-C5-O6 -72°; C4-C5-O6-H17 51°; C4-C5-Si7-C8 44°; hydrogen bond O6-H···O3 1.96 Å	5.57
3	C1-S2-C4-C5 97°; S2-C4-C5-O6 -58°; C4-C5-O6-H17 77°; C4-C5-Si7-C8 7°; hydrogen bond O6-H···O3 2.09 Å	9.93
4	C1-S2-C4-C5 178°; S2-C4-C5-O6 68°; C4-C5-O6-H17 -69°; C4-C5-Si7-C8 60°	10.11

### C[S@](=O)C[C@H](O)c1ccccc1

conformer	shape	ΔE (kJ/mol)
1	C1-S2-C4-C5 163°; S2-C4-C5-O6 -71°; C4-C5-O6-H19 50°; C4-C5-C7-C8 -79°; hydrogen bond O6-H···O3 1.90 Å	0.00
2	C1-S2-C4-C5 97°; S2-C4-C5-O6 -54°; C4-C5-O6-H19 73°; C4-C5-C7-C8 -83°; hydrogen bond O6-H···O3 1.98 Å	4.14
3	C1-S2-C4-C5 84°; S2-C4-C5-O6 61°; C4-C5-O6-H19 -51°; C4-C5-C7-C8 -68°; hydrogen bond O6-H···O3 1.86 Å	6.88
4	C1-S2-C4-C5 169°; S2-C4-C5-O6 -177°; C4-C5-O6-H19 -179°; C4-C5-C7-C8 79°	11.00
5	C1-S2-C4-C5 71°; S2-C4-C5-O6 -84°; C4-C5-O6-H19 -180°; C4-C5-C7-C8 -95°	11.70

### CS[C@H](C)O

conformer	shape	ΔE (kJ/mol)
1	C1-S2-C3-C4 -174°; S2-C3-O5-H13 58°	0.00
2	C1-S2-C3-C4 57°; S2-C3-O5-H13 -49°	1.33
3	C1-S2-C3-C4 -176°; S2-C3-O5-H13 -174°	11.66
4	C1-S2-C3-C4 -55°; S2-C3-O5-H13 64°	14.12
5	C1-S2-C3-C4 62°; S2-C3-O5-H13 165°	15.18

### CS[C@H](O)CCC(=O)O

conformer	shape	ΔE (kJ/mol)
1	C1-S2-C3-O4 -60°; S2-C3-O4-H14 -79°; S2-C3-C5-C6 41°; C3-C5-C6-C7 64°; C5-C6-C7-O8 -7°; hydrogen bond O4-H···O8 1.85 Å	0.00
2	C1-S2-C3-O4 60°; S2-C3-O4-H14 48°; S2-C3-C5-C6 -62°; C3-C5-C6-C7 87°; C5-C6-C7-O8 34°	4.17
3	C1-S2-C3-O4 -65°; S2-C3-O4-H14 -49°; S2-C3-C5-C6 180°; C3-C5-C6-C7 70°; C5-C6-C7-O8 5°	4.20
4	C1-S2-C3-O4 65°; S2-C3-O4-H14 54°; S2-C3-C5-C6 -54°; C3-C5-C6-C7 -66°; C5-C6-C7-O8 -6°	4.85